## Effects of one substituent, computed (isolated molecules, 298.15 K, ±2 kJ/mol)

### Bond dissociation enthalpy

substituent: molecule | product | bond dissociation enthalpy (kJ/mol)
- ethynyl: C#Cc1ccc(OC(C)=O)o1 | C#Cc1c[c]c(OC(C)=O)o1 + [H] | 507.1
- formyl: CC(=O)Oc1ccc(C=O)o1 | CC(=O)Oc1[c]cc(C=O)o1 + [H] | 506.7
- bromo: CC(=O)Oc1ccc(Br)o1 | CC(=O)Oc1[c]cc(Br)o1 + [H] | 506.4
- fluoro: CC(=O)Oc1ccc(F)o1 | CC(=O)Oc1[c]cc(F)o1 + [H] | 507.0
- methylthio: CSc1ccc(OC(C)=O)o1 | CSc1c[c]c(OC(C)=O)o1 + [H] | 505.3

- methylthio: CSc1ccnc(C(C)=O)c1 | CSc1[c]c(C(C)=O)ncc1 + [H] | 478.6
- acetyl: CC(=O)c1ccnc(C(C)=O)c1 | CC(=O)c1[c]c(C(C)=O)ncc1 + [H] | 478.1
- benzyl: CC(=O)c1cc(Cc2ccccc2)ccn1 | CC(=O)c1[c]c(Cc2ccccc2)ccn1 + [H] | 480.1
- methoxycarbonyl: COC(=O)c1ccnc(C(C)=O)c1 | COC(=O)c1[c]c(C(C)=O)ncc1 + [H] | 486.0
- aminomethyl: CC(=O)c1cc(CN)ccn1 | CC(=O)c1[c]c(CN)ccn1 + [H] | 480.2

### Proton affinity

substituent: molecule | product | proton affinity (kJ/mol)
- methylthio: CSC1CSCS1 | CSC1CSC[SH+]1 | 828.1
- acetyl: CC(=O)C1CSCS1 | CC(=O)C1CSC[SH+]1 | 841.8
- benzyl: c1ccc(CC2CSCS2)cc1 | c1ccc(CC2CSC[SH+]2)cc1 | 851.9
- 4-(trifluoromethyl)phenyl: FC(F)(F)c1ccc(C2CSCS2)cc1 | FC(F)(F)c1ccc(C2CSC[SH+]2)cc1 | 824.2
- ethyl: CCC1CSCS1 | CCC1CSC[SH+]1 | 840.9